Bond lengths and angles of C[C@@H](Cl)N(C)C, computed (gas phase, atoms numbered as in the SMILES, hydrogens last)

bond: length (Å)
C1-C2: 1.509
C2-Cl3: 1.888
C2-N4: 1.404
N4-C5: 1.453
N4-C6: 1.453
C1-H7: 1.086
C1-H8: 1.090
C1-H9: 1.087
C2-H10: 1.085
C5-H11: 1.096
C5-H12: 1.088
C5-H13: 1.086
C6-H14: 1.088
C6-H15: 1.096
C6-H16: 1.088

angle: value (degrees)
C1-C2-Cl3: 106.2
C1-C2-N4: 115.3
Cl3-C2-N4: 112.6
C2-N4-C5: 116.0
C2-N4-C6: 113.4
C5-N4-C6: 111.5